**Computed vibrations of CO[C@H]1[C@H]2CS[C@@](NC(C)=O)(C(C)C)[C@@H]2CC[C@]1(N)C#N, C15H25N3O2S (isolated molecules, harmonic)**

Frequencies (harmonic, cm-1): 20, 37, 48, 72, 80, 82, 98, 105, 122, 124, 160, 166, 186, 210, 214, 226, 236, 243, 266, 274, 287, 290, 304, 333, 350, 355, 375, 397, 433, 449, 460, 473, 501, 520, 538, 541, 580, 612, 615, 658, 694, 738, 771, 813, 822, 839, 894, 904, 914, 931, 938, 956, 967, 979, 998, 1006, 1019, 1053, 1059, 1071, 1084, 1106, 1117, 1126, 1134, 1154, 1165, 1170, 1187, 1195, 1209, 1213, 1218, 1236, 1251, 1283, 1289, 1296, 1318, 1328, 1356, 1365, 1370, 1377, 1385, 1392, 1405, 1405, 1408, 1419, 1421, 1476, 1480, 1484, 1488, 1495, 1495, 1496, 1500, 1503, 1512, 1515, 1520, 1523, 1642, 1744, 2288, 3012, 3032, 3034, 3037, 3041, 3042, 3056, 3059, 3066, 3067, 3081, 3082, 3093, 3106, 3113, 3113, 3119, 3124, 3126, 3136, 3142, 3155, 3492, 3580, 3632
Zero-point energy: 248.0 kcal/mol
Entropy at 298.15 K (vibrations below 60 cm^-1 counted as 60): 655.7 J/(mol K)
Rotational constants (GHz): 0.423, 0.237, 0.191